Tautomers, computed (isolated molecules, 298.15 K, ±2 kJ/mol):

| tautomer A | tautomer B | ΔH (A to B) (kJ/mol) | ΔG (A to B) (kJ/mol) | B at equilibrium (%) |
| --- | --- | --- | --- | --- |
| ON=COB(O)c1nnno1 | O=NCOB(O)c1nnno1 | 90.6 | 88.9 | <1 |